Reaction energies, computed (gas phase, 298.15 K, machine-learned potential, ±3 kJ/mol)

reaction: type | heat of reaction (kJ/mol) | Gibbs energy of reaction (kJ/mol)
CON1C(=O)CC(S(C)(=O)=O)CC1Cl + Cl = CON1CCC(S(C)(=O)=O)CC1=O + ClCl: reverse of the chlorination of a saturated carbon | 130 | 127
CS(=O)(=O)C1CCN(OCCl)C(=O)C1 + Cl = CON1CCC(S(C)(=O)=O)CC1=O + ClCl: reverse of the chlorination of a saturated carbon | 129 | 126
CON1CCC(S)C(Cl)C1=O + Cl = CON1CCC(S)CC1=O + ClCl: reverse of the chlorination of a saturated carbon | 113 | 109
CON1CC(Cl)C(S)CC1=O + Cl = CON1CCC(S)CC1=O + ClCl: reverse of the chlorination of a saturated carbon | 123 | 119
CON1CCC(SCCl)CC1=O + Cl = CON1CCC(SC)CC1=O + ClCl: reverse of the chlorination of a saturated carbon | 114 | 108
CON1CC(Cl)C(SC)CC1=O + Cl = CON1CCC(SC)CC1=O + ClCl: reverse of the chlorination of a saturated carbon | 122 | 118
CON1CCC(S(C)=O)CC1=O + O = CON1CCC(SC)CC1=O + OO: reverse of the oxidation of the sulfur atom with hydrogen peroxide | 218 | 211
CON1CCC(N)CC1=O + 2 O = CON1CCC([N+](=O)[O-])CC1=O + 3 [H][H]: reverse of the reduction of the nitro group with hydrogen | 440 | 426
CON1C(=O)CC([N+](=O)[O-])CC1Cl + Cl = CON1CCC([N+](=O)[O-])CC1=O + ClCl: reverse of the chlorination of a saturated carbon | 127 | 125
CON1CC(Cl)C([N+](=O)[O-])CC1=O + Cl = CON1CCC([N+](=O)[O-])CC1=O + ClCl: reverse of the chlorination of a saturated carbon | 113 | 113
CON1CCC(c2cccc(Cl)c2)CC1=O + Cl = CON1CCC(c2ccccc2)CC1=O + ClCl: reverse of the chlorination of the aromatic ring | 123 | 120
CON1CCC(c2ccc([N+](=O)[O-])cc2)CC1=O + O = CON1CCC(c2ccccc2)CC1=O + O[N+](=O)[O-]: reverse of the nitration of the aromatic ring with nitric acid | 127 | 120
CON1CCC(Cl)(c2ccccc2)CC1=O + Cl = CON1CCC(c2ccccc2)CC1=O + ClCl: reverse of the chlorination of a saturated carbon | 130 | 124
CON1CCC(c2cccc([N+](=O)[O-])c2)CC1=O + O = CON1CCC(c2ccccc2)CC1=O + O[N+](=O)[O-]: reverse of the nitration of the aromatic ring with nitric acid | 127 | 120
CON1CCCC(Cl)C1=O + Cl = CON1CCCCC1=O + ClCl: reverse of the chlorination of a saturated carbon | 115 | 112
CON1C(=O)CCCC1Cl + Cl = CON1CCCCC1=O + ClCl: reverse of the chlorination of a saturated carbon | 132 | 129
CS(=O)(=O)C1CCN(C#N)C(=O)C1Cl + Cl = CS(=O)(=O)C1CCN(C#N)C(=O)C1 + ClCl: reverse of the chlorination of a saturated carbon | 101 | 96
CS(=O)(=O)C1CCN(C(N)=O)C(=O)C1 = CS(=O)(=O)C1CCN(C#N)C(=O)C1 + O: reverse of the addition of water to the C≡N bond | 152 | 102
N#CN1CCC(S(=O)(=O)CCl)CC1=O + Cl = CS(=O)(=O)C1CCN(C#N)C(=O)C1 + ClCl: reverse of the chlorination of a saturated carbon | 95 | 92
CS(=O)(=O)C1CCN(C(=O)O)C(=O)C1 + O = CS(=O)(=O)C1CCN(C=O)C(=O)C1 + OO: reverse of the oxidation of the C(=O)-H group with hydrogen peroxide | 353 | 344
CS(=O)(=O)C1CC(=O)N(C=O)CC1Cl + Cl = CS(=O)(=O)C1CCN(C=O)C(=O)C1 + ClCl: reverse of the chlorination of a saturated carbon | 116 | 112
CS(=O)(=O)C1(Cl)CCN(C=O)C(=O)C1 + Cl = CS(=O)(=O)C1CCN(C=O)C(=O)C1 + ClCl: reverse of the chlorination of a saturated carbon | 115 | 110
NCN1CCC(S(=O)(=O)CCl)CC1=O + Cl = CS(=O)(=O)C1CCN(CN)C(=O)C1 + ClCl: reverse of the chlorination of a saturated carbon | 94 | 92
CS(=O)(=O)C1CC(=O)N(CN)CC1Cl + Cl = CS(=O)(=O)C1CCN(CN)C(=O)C1 + ClCl: reverse of the chlorination of a saturated carbon | 119 | 115
CS(=O)(=O)C1CCN(Cc2cccc(Cl)c2)C(=O)C1 + Cl = CS(=O)(=O)C1CCN(Cc2ccccc2)C(=O)C1 + ClCl: reverse of the chlorination of the aromatic ring | 123 | 119
CS(=O)(=O)C1CCN(Cc2cccc([N+](=O)[O-])c2)C(=O)C1 + O = CS(=O)(=O)C1CCN(Cc2ccccc2)C(=O)C1 + O[N+](=O)[O-]: reverse of the nitration of the aromatic ring with nitric acid | 124 | 116
CS(=O)(=O)C1CCN(Cc2ccc([N+](=O)[O-])cc2)C(=O)C1 + O = CS(=O)(=O)C1CCN(Cc2ccccc2)C(=O)C1 + O[N+](=O)[O-]: reverse of the nitration of the aromatic ring with nitric acid | 126 | 119
CN1CCC(S(C)(=O)=O)CC1=O + Cc1ccccc1 = CS(=O)(=O)C1CCN(Cc2ccccc2)C(=O)C1 + C: reverse of the exchange of groups with methane | -21 | -3
CS(=O)(=O)C1CC(=O)N(Cl)CC1Cl + Cl = CS(=O)(=O)C1CCN(Cl)C(=O)C1 + ClCl: reverse of the chlorination of a saturated carbon | 113 | 109
CS(=O)(=O)C1CC(=O)N(Cl)C(Cl)C1 + Cl = CS(=O)(=O)C1CCN(Cl)C(=O)C1 + ClCl: reverse of the chlorination of a saturated carbon | 129 | 125
CS(=O)(=O)C1(Cl)CCN(F)C(=O)C1 + Cl = CS(=O)(=O)C1CCN(F)C(=O)C1 + ClCl: reverse of the chlorination of a saturated carbon | 116 | 112
CS(=O)(=O)C1CC(=O)N(F)CC1Cl + Cl = CS(=O)(=O)C1CCN(F)C(=O)C1 + ClCl: reverse of the chlorination of a saturated carbon | 110 | 106